# Bond dissociation enthalpies (computed, gas phase, 298.15 K, some bonds left out, ±2 kJ/mol)

## CC(=O)ONc1ncc[nH]1

| bond | radicals formed | bond dissociation enthalpy (kJ/mol) |
| --- | --- | --- |
| C-O | acetyl radical (C[C]=O) + [O]Nc1ncc[nH]1 | 273.9 |
| N-O | CC([O])=O + [NH]c1ncc[nH]1 | 155.0 |
| C-N | CC(=O)O[NH] + [c]1ncc[nH]1 | 400.6 |
| C-H | [CH2]C(=O)ONc1ncc[nH]1 + hydrogen atom ([H]) | 412.5 |
| N-H | CC(=O)O[N]c1ncc[nH]1 + hydrogen atom ([H]) | 332.5 |
| C-H | CC(=O)ONc1n[c]c[nH]1 + hydrogen atom ([H]) | 493.3 |
| C-H | CC(=O)ONc1nc[c][nH]1 + hydrogen atom ([H]) | 503.6 |
| N-H | CC(=O)ONC1=NC=C[N]1 + hydrogen atom ([H]) | 371.3 |

## CC(c1nnc(N)c(C(=O)CP(C)CNN)n1)N1CCCNC1

| bond | radicals formed | bond dissociation enthalpy (kJ/mol) |
| --- | --- | --- |
| C-C | methyl radical ([CH3]) + CP(CNN)CC(=O)c1nc([CH]N2CCCNC2)nnc1N | 302.2 |
| C-C | C[CH]N1CCCNC1 + CP(CNN)CC(=O)c1n[c]nnc1N | 401.9 |
| C-N | CC(c1nn[c]c(C(=O)CP(C)CNN)n1)N1CCCNC1 + amino radical ([NH2]) | 471.4 |
| C-C | CC(c1n[c]c(N)nn1)N1CCCNC1 + CP(C[C]=O)CNN | 397.5 |
| C-C | CC(c1nnc(N)c([C]=O)n1)N1CCCNC1 + [CH2]P(C)CNN | 372.0 |
| C-P | [CH2]C(=O)c1nc(C(C)N2CCCNC2)nnc1N + C[P]CNN | 299.0 |
| C-P | CC(c1nnc(N)c(C(=O)C[P]CNN)n1)N1CCCNC1 + methyl radical ([CH3]) | 317.7 |
| C-P | C[P]CC(=O)c1nc(C(C)N2CCCNC2)nnc1N + [CH2]NN | 282.0 |
| C-N | [CH2]P(C)CC(=O)c1nc(C(C)N2CCCNC2)nnc1N + [NH]N | 262.8 |
| N-N | CC(c1nnc(N)c(C(=O)CP(C)C[NH])n1)N1CCCNC1 + amino radical ([NH2]) | 264.1 |
| C-N | C[CH]c1nnc(N)c(C(=O)CP(C)CNN)n1 + C1C[N]CNC1 | 286.2 |
| C-H | [CH2]C(c1nnc(N)c(C(=O)CP(C)CNN)n1)N1CCCNC1 + hydrogen atom ([H]) | 426.1 |
| C-H | C[C](c1nnc(N)c(C(=O)CP(C)CNN)n1)N1CCCNC1 + hydrogen atom ([H]) | 348.7 |
| N-H | CC(c1nnc([NH])c(C(=O)CP(C)CNN)n1)N1CCCNC1 + hydrogen atom ([H]) | 440.4 |
| C-H | CC(c1nnc(N)c(C(=O)[CH]P(C)CNN)n1)N1CCCNC1 + hydrogen atom ([H]) | 377.6 |
| C-H | [CH2]P(CNN)CC(=O)c1nc(C(C)N2CCCNC2)nnc1N + hydrogen atom ([H]) | 406.0 |
| C-H | CC(c1nnc(N)c(C(=O)CP(C)[CH]NN)n1)N1CCCNC1 + hydrogen atom ([H]) | 365.6 |
| N-H | CC(c1nnc(N)c(C(=O)CP(C)C[N]N)n1)N1CCCNC1 + hydrogen atom ([H]) | 326.3 |
| N-H | CC(c1nnc(N)c(C(=O)CP(C)CN[NH])n1)N1CCCNC1 + hydrogen atom ([H]) | 346.5 |
| C-H | CC(c1nnc(N)c(C(=O)CP(C)CNN)n1)N1[CH]CCNC1 + hydrogen atom ([H]) | 383.7 |
| C-H | CC(c1nnc(N)c(C(=O)CP(C)CNN)n1)N1C[CH]CNC1 + hydrogen atom ([H]) | 422.0 |
| C-H | CC(c1nnc(N)c(C(=O)CP(C)CNN)n1)N1CC[CH]NC1 + hydrogen atom ([H]) | 410.4 |
| N-H | CC(c1nnc(N)c(C(=O)CP(C)CNN)n1)N1CCC[N]C1 + hydrogen atom ([H]) | 408.4 |
| C-H | CC(c1nnc(N)c(C(=O)CP(C)CNN)n1)N1[CH]NCCC1 + hydrogen atom ([H]) | 387.5 |

## CC(C)c1ncc(-c2ccccc2)cn1

| bond | radicals formed | bond dissociation enthalpy (kJ/mol) |
| --- | --- | --- |
| C-C | methyl radical ([CH3]) + C[CH]c1ncc(-c2ccccc2)cn1 | 323.2 |
| C-C | isopropyl radical (C[CH]C) + [c]1ncc(-c2ccccc2)cn1 | 422.0 |
| C-C | CC(C)c1nc[c]cn1 + phenyl radical ([c]1ccccc1) | 501.0 |
| C-H | [CH2]C(C)c1ncc(-c2ccccc2)cn1 + hydrogen atom ([H]) | 428.1 |
| C-H | C[C](C)c1ncc(-c2ccccc2)cn1 + hydrogen atom ([H]) | 356.3 |
| C-H | CC(C)c1n[c]c(-c2ccccc2)cn1 + hydrogen atom ([H]) | 441.2 |
| C-H | CC(C)c1ncc(-c2[c]cccc2)cn1 + hydrogen atom ([H]) | 471.5 |
| C-H | CC(C)c1ncc(-c2c[c]ccc2)cn1 + hydrogen atom ([H]) | 472.0 |
| C-H | CC(C)c1ncc(-c2cc[c]cc2)cn1 + hydrogen atom ([H]) | 473.2 |

## C#Cc1ccc2cc(Cc3ccccc3)oc2c1

| bond | radicals formed | bond dissociation enthalpy (kJ/mol) |
| --- | --- | --- |
| C-C | [C]#C + [c]1ccc2cc(Cc3ccccc3)oc2c1 | 586.6 |
| C-C | C#Cc1ccc2c[c]oc2c1 + benzyl radical ([CH2]c1ccccc1) | 422.8 |
| C-C | C#Cc1ccc2cc([CH2])oc2c1 + phenyl radical ([c]1ccccc1) | 365.2 |
| C-H | [C]#Cc1ccc2cc(Cc3ccccc3)oc2c1 + hydrogen atom ([H]) | 537.9 |
| C-H | C#Cc1[c]cc2cc(Cc3ccccc3)oc2c1 + hydrogen atom ([H]) | 478.5 |
| C-H | C#Cc1c[c]c2cc(Cc3ccccc3)oc2c1 + hydrogen atom ([H]) | 475.3 |
| C-H | C#Cc1ccc2[c]c(Cc3ccccc3)oc2c1 + hydrogen atom ([H]) | 505.3 |
| C-H | C#Cc1ccc2cc([CH]c3ccccc3)oc2c1 + hydrogen atom ([H]) | 334.3 |
| C-H | C#Cc1ccc2cc(Cc3[c]cccc3)oc2c1 + hydrogen atom ([H]) | 472.3 |
| C-H | C#Cc1ccc2cc(Cc3c[c]ccc3)oc2c1 + hydrogen atom ([H]) | 471.6 |
| C-H | C#Cc1ccc2cc(Cc3cc[c]cc3)oc2c1 + hydrogen atom ([H]) | 472.6 |
| C-H | C#Cc1[c]c2oc(Cc3ccccc3)cc2cc1 + hydrogen atom ([H]) | 486.2 |

## C=Cc1ccnc(CO)n1

| bond | radicals formed | bond dissociation enthalpy (kJ/mol) |
| --- | --- | --- |
| C-C | vinyl radical ([CH]=C) + OCc1n[c]ccn1 | 471.7 |
| C-C | C=Cc1ccn[c]n1 + [CH2]O | 418.2 |
| C-O | [CH2]c1nccc(C=C)n1 + hydroxyl radical ([OH]) | 360.3 |
| C-H | [CH]=Cc1ccnc(CO)n1 + hydrogen atom ([H]) | 466.8 |
| C-H | C=[C]c1ccnc(CO)n1 + hydrogen atom ([H]) | 465.5 |
| C-H | C=Cc1[c]cnc(CO)n1 + hydrogen atom ([H]) | 480.6 |
| C-H | C=Cc1c[c]nc(CO)n1 + hydrogen atom ([H]) | 448.0 |
| C-H | C=Cc1ccnc([CH]O)n1 + hydrogen atom ([H]) | 336.1 |
| O-H | C=Cc1ccnc(C[O])n1 + hydrogen atom ([H]) | 456.8 |

## CC(=O)C1CCN(C(C)C)C(=O)C1

| bond | radicals formed | bond dissociation enthalpy (kJ/mol) |
| --- | --- | --- |
| C-C | methyl radical ([CH3]) + CC(C)N1CCC([C]=O)CC1=O | 355.0 |
| C-C | acetyl radical (C[C]=O) + CC(C)N1CC[CH]CC1=O | 338.6 |
| C-N | CC(=O)C1CC[N]C(=O)C1 + isopropyl radical (C[CH]C) | 382.6 |
| C-C | C[CH]N1CCC(C(C)=O)CC1=O + methyl radical ([CH3]) | 348.6 |
| C-H | [CH2]C(=O)C1CCN(C(C)C)C(=O)C1 + hydrogen atom ([H]) | 401.8 |
| C-H | CC(=O)[C]1CCN(C(C)C)C(=O)C1 + hydrogen atom ([H]) | 369.1 |
| C-H | CC(=O)C1[CH]CN(C(C)C)C(=O)C1 + hydrogen atom ([H]) | 414.9 |
| C-H | CC(=O)C1C[CH]N(C(C)C)C(=O)C1 + hydrogen atom ([H]) | 378.6 |
| C-H | C[C](C)N1CCC(C(C)=O)CC1=O + hydrogen atom ([H]) | 403.4 |
| C-H | [CH2]C(C)N1CCC(C(C)=O)CC1=O + hydrogen atom ([H]) | 424.9 |
| C-H | CC(=O)C1[CH]C(=O)N(C(C)C)CC1 + hydrogen atom ([H]) | 390.4 |

## NN(C(=O)O)c1ccncc1

| bond | radicals formed | bond dissociation enthalpy (kJ/mol) |
| --- | --- | --- |
| N-N | amino radical ([NH2]) + O=C(O)[N]c1ccncc1 | 264.0 |
| C-N | N[N]c1ccncc1 + O=[C]O | 303.0 |
| C-O | NN([C]=O)c1ccncc1 + hydroxyl radical ([OH]) | 440.4 |
| C-N | N[N]C(=O)O + [c]1ccncc1 | 333.2 |
| N-H | [NH]N(C(=O)O)c1ccncc1 + hydrogen atom ([H]) | 351.7 |
| O-H | NN(C([O])=O)c1ccncc1 + hydrogen atom ([H]) | 450.3 |
| C-H | NN(C(=O)O)c1[c]cncc1 + hydrogen atom ([H]) | 467.3 |
| C-H | NN(C(=O)O)c1c[c]ncc1 + hydrogen atom ([H]) | 450.1 |